Conformers (calculated, gas phase, atoms numbered as in the SMILES, hydrogens last, ±0.1 kcal/mol)

**CC[C@H]1COC(=O)[C@@H]1F**

conformer,shape,energy above the lowest (kcal/mol)
1,C1-C2-C3-C4 64°,0.00
2,C1-C2-C3-C4 180°,0.03
3,C1-C2-C3-C4 72°,0.70
4,C1-C2-C3-C4 176°,0.75
5,C1-C2-C3-C4 -57°,1.09

**CS(=O)(=O)C/C=C\CCN**

conformer,shape,energy above the lowest (kcal/mol)
1,C1-S2-C5-C6 35°; S2-C5-C6-C7 80°; C6-C7-C8-C9 -124°; C7-C8-C9-N10 58°; C8-C9-N10-H22 60°; hydrogen bond N10-H···O3 2.17 Å,0.00
2,C1-S2-C5-C6 53°; S2-C5-C6-C7 90°; C6-C7-C8-C9 -130°; C7-C8-C9-N10 60°; C8-C9-N10-H22 -65°,1.23
3,C1-S2-C5-C6 -55°; S2-C5-C6-C7 -87°; C6-C7-C8-C9 -103°; C7-C8-C9-N10 63°; C8-C9-N10-H22 173°,1.49
4,C1-S2-C5-C6 -173°; S2-C5-C6-C7 -99°; C6-C7-C8-C9 126°; C7-C8-C9-N10 -59°; C8-C9-N10-H22 -49°,1.50
5,C1-S2-C5-C6 55°; S2-C5-C6-C7 85°; C6-C7-C8-C9 -120°; C7-C8-C9-N10 -64°; C8-C9-N10-H22 -73°,1.57

**C[N@]1C[C@]1(OCCCO)O[C@](NN)(n1ccnn1)P(C)C**

conformer,shape,energy above the lowest (kcal/mol)
1,C3-C4-O5-C6 122°; C4-O5-C6-C7 152°; O5-C6-C7-C8 48°; C6-C7-C8-O9 -72°; C7-C8-O9-H33 65°; hydrogen bond O9-H···O5 2.02 Å,0.00
2,C3-C4-O5-C6 142°; C4-O5-C6-C7 157°; O5-C6-C7-C8 -165°; C6-C7-C8-O9 67°; C7-C8-O9-H33 -177°,5.16
3,C3-C4-O5-C6 136°; C4-O5-C6-C7 178°; O5-C6-C7-C8 62°; C6-C7-C8-O9 179°; C7-C8-O9-H33 -64°; hydrogen bond N13-H···N18 2.20 Å; hydrogen bond N13-H···O5 2.13 Å,6.19
4,C3-C4-O5-C6 9°; C4-O5-C6-C7 172°; O5-C6-C7-C8 -63°; C6-C7-C8-O9 72°; C7-C8-O9-H33 -47°; hydrogen bond O9-H···O5 2.01 Å,7.86
5,C3-C4-O5-C6 -60°; C4-O5-C6-C7 117°; O5-C6-C7-C8 178°; C6-C7-C8-O9 -176°; C7-C8-O9-H33 -62°; hydrogen bond N12-H···O5 2.08 Å,8.66

**C[N@]1C[C@]1(OCCCO)O[C@@](NN)(n1ccnn1)P(C)C**

conformer,shape,energy above the lowest (kcal/mol)
1,C3-C4-O5-C6 124°; C4-O5-C6-C7 -169°; O5-C6-C7-C8 -66°; C6-C7-C8-O9 -178°; C7-C8-O9-H33 -63°,0.00
2,C3-C4-O5-C6 138°; C4-O5-C6-C7 -178°; O5-C6-C7-C8 -55°; C6-C7-C8-O9 76°; C7-C8-O9-H33 -37°; hydrogen bond O9-H···O5 1.98 Å,1.44
3,C3-C4-O5-C6 55°; C4-O5-C6-C7 105°; O5-C6-C7-C8 -87°; C6-C7-C8-O9 170°; C7-C8-O9-H33 -84°; hydrogen bond O9-H···N17 2.14 Å; hydrogen bond N12-H···O5 2.10 Å,1.44
4,C3-C4-O5-C6 129°; C4-O5-C6-C7 -111°; O5-C6-C7-C8 -179°; C6-C7-C8-O9 178°; C7-C8-O9-H33 60°; hydrogen bond N13-H···O10 2.23 Å,2.48
5,C3-C4-O5-C6 130°; C4-O5-C6-C7 152°; O5-C6-C7-C8 -166°; C6-C7-C8-O9 157°; C7-C8-O9-H33 -76°; hydrogen bond N12-H···O5 2.26 Å,3.53